# Calculated reaction enthalpies from bond strengths (gas phase, 298.15 K, bond dissociation enthalpies in kcal/mol, ±0.4 kcal/mol)

C1CNCNC1 + F (hydrogen fluoride) -> FC1CNCNC1 + [H][H] (hydrogen); broken C-H in C1CNCNC1 100.2, F-H in F (hydrogen fluoride) 136.3; formed C-F in FC1CNCNC1 116.9, H-H in [H][H] (hydrogen) 104.1; ΔH 236.5 - 221.0 = 15.5 kcal/mol